## Calculated reaction enthalpies from bond strengths (isolated molecules, 298.15 K, bond dissociation enthalpies in kJ/mol, ±1.8 kJ/mol)

OC(O)CF + F -> OC(F)CF + O: ΔH -1 kJ/mol
  broken: C-O in OC(O)CF 411, F-H in F 570
  formed: C-F in OC(F)CF 486, O-H in O 496